Relaxed molecules, calculated positions (Å). Atoms in no particular order

C1: at (2.450, 0.205, 0.267)
H2: at (2.996, 1.147, 0.173)
H3: at (4.146, -0.949, -0.398)
C4: at (-3.365, 0.076, -0.028)
C5: at (1.031, 0.479, -0.159)
H6: at (2.960, -0.580, -1.673)
H7: at (-1.412, -0.754, -0.505)
H8: at (-3.906, -0.847, -0.225)
O9: at (-1.519, 2.125, 0.665)
C10: at (-1.127, 1.008, 0.592)
C11: at (3.092, -0.831, -0.626)
O12: at (0.646, 0.502, -1.296)
H13: at (2.476, -0.097, 1.309)
H14: at (-1.827, -0.868, 1.188)
C15: at (-1.917, -0.230, 0.307)
H16: at (-3.852, 0.596, 0.793)
Cl17: at (2.325, -2.425, -0.375)
O18: at (0.234, 0.734, 0.902)
H19: at (-3.430, 0.709, -0.909)

Bonds of each atom but hydrogen, with their lengths:
C1: H2 1.093, C5 1.507, C11 1.511, H13 1.085
C4: H8 1.088, C15 1.517, H16 1.087, H19 1.087
C5: C1 1.507, O12 1.201, O18 1.351
O9: C10 1.186
C10: O9 1.186, C15 1.496, O18 1.422
C11: C1 1.511, H3 1.085, H6 1.085, Cl17 1.787
O12: C5 1.201
C15: C4 1.517, H7 1.090, C10 1.496, H14 1.091
Cl17: C11 1.787
O18: C5 1.351, C10 1.422

Double bonds: C5=O12, O9=C10

SMILES: CCC(=O)OC(=O)CCCl

Atoms in the order of the SMILES: C4, C15, C10, O9, O18, C5, O12, C1, C11, Cl17


N1: at (0.750, -1.031, 1.238)
H2: at (-0.053, 0.891, 2.658)
O3: at (-0.929, -2.226, 2.193)
H4: at (-2.188, 0.927, -1.325)
C5: at (-1.526, 1.164, -0.493)
C6: at (-0.510, -0.023, 3.031)
H7: at (0.507, -2.934, 0.548)
P8: at (0.198, 1.077, -1.002)
C9: at (0.405, -0.557, -1.726)
C10: at (1.073, -2.045, 0.272)
H11: at (0.128, 3.179, -2.117)
H12: at (-0.094, -0.253, 4.011)
H13: at (2.133, -2.309, 0.336)
H14: at (-1.739, 2.170, -0.131)
H15: at (-1.582, 0.113, 3.149)
H16: at (0.874, -2.570, -1.819)
C17: at (0.767, -1.715, -1.158)
O18: at (1.157, 1.453, 0.068)
H19: at (1.148, -0.106, 1.121)
C20: at (-0.269, -1.200, 2.119)
H21: at (0.230, -0.579, -2.798)
H22: at (-1.699, 0.449, 0.310)
H23: at (1.319, 2.092, -2.845)
H24: at (-0.410, 1.878, -3.204)
C25: at (0.312, 2.155, -2.437)

Bonds of each atom but hydrogen, with their lengths:
N1: C10 1.437, H19 1.014, C20 1.358
O3: C20 1.222
C5: H4 1.089, P8 1.800, H14 1.090, H22 1.089
C6: H2 1.088, H12 1.089, H15 1.087, C20 1.508
P8: C5 1.800, C9 1.799, O18 1.485, C25 1.798
C9: P8 1.799, C17 1.340, H21 1.086
C10: N1 1.437, H7 1.089, H13 1.094, C17 1.499
C17: C9 1.340, C10 1.499, H16 1.086
O18: P8 1.485
C20: N1 1.358, O3 1.222, C6 1.508
C25: P8 1.798, H11 1.088, H23 1.088, H24 1.089

Double bonds: O3=C20, P8=O18, C9=C17

SMILES: CC(=O)NC/C=C\P(C)(C)=O

Atoms in the order of the SMILES: C6, C20, O3, N1, C10, C17, C9, P8, C25, C5, O18


H1: at (-2.192, -0.201, -1.902)
H2: at (-0.319, -2.771, 1.120)
H3: at (-0.070, -2.149, -2.505)
H4: at (1.406, 1.460, -2.316)
N5: at (0.196, -1.148, 2.340)
C6: at (0.283, 2.274, 0.937)
H7: at (0.920, 1.403, 2.775)
C8: at (-1.443, 0.590, -1.979)
C9: at (-0.790, 0.824, -0.652)
H10: at (1.733, 1.145, -4.034)
H11: at (0.537, 2.356, -3.579)
H12: at (-1.968, 1.487, -2.312)
C13: at (-0.629, -0.235, 0.239)
H14: at (1.062, -1.033, -1.713)
H15: at (-0.328, -3.086, 2.846)
H16: at (-0.460, 2.925, -0.972)
H17: at (-0.362, -0.251, 4.187)
C18: at (0.593, -1.299, -2.661)
H19: at (-1.658, -2.170, 2.112)
H20: at (1.365, -1.604, -3.367)
C21: at (-0.328, 2.091, -0.296)
H22: at (0.627, 3.257, 1.227)
H23: at (0.525, -1.784, 4.283)
H24: at (-1.014, -1.203, -0.049)
P25: at (-0.343, 0.097, -3.399)
C26: at (0.450, 1.217, 1.822)
C27: at (-0.576, -2.347, 2.089)
H28: at (1.378, -0.312, 3.858)
C29: at (0.440, -0.849, 3.736)
C30: at (0.004, -0.070, 1.481)
C31: at (0.958, 1.388, -3.308)

Bonds of each atom but hydrogen, with their lengths:
N5: C27 1.448, C29 1.448, C30 1.392
C6: C21 1.388, H22 1.081, C26 1.389
C8: H1 1.092, C9 1.497, H12 1.091, P25 1.863
C9: C8 1.497, C13 1.393, C21 1.395
C13: C9 1.393, H24 1.081, C30 1.404
C18: H3 1.089, H14 1.091, H20 1.090, P25 1.836
C21: C6 1.388, C9 1.395, H16 1.082
P25: C8 1.863, C18 1.836, C31 1.835
C26: C6 1.389, H7 1.079, C30 1.404
C27: H2 1.088, N5 1.448, H15 1.087, H19 1.097
C29: N5 1.448, H17 1.097, H23 1.087, H28 1.088
C30: N5 1.392, C13 1.404, C26 1.404
C31: H4 1.091, H10 1.089, H11 1.090, P25 1.835

Aromatic bonds: C6:C21, C6:C26, C9:C13, C9:C21, C13:C30, C26:C30

SMILES: CN(C)c1cccc(CP(C)C)c1

Atoms in the order of the SMILES: C29, N5, C27, C30, C26, C6, C21, C9, C8, P25, C31, C18, C13


H1: at (-1.357, -2.100, 4.262)
H2: at (1.210, 0.586, -5.026)
N3: at (2.164, 1.266, -1.150)
C4: at (0.882, 1.061, -1.445)
C5: at (1.357, 0.399, -3.966)
C6: at (-0.769, -0.384, 1.409)
H7: at (3.547, 1.065, 0.362)
N8: at (-0.066, 0.556, -0.682)
H9: at (0.519, -1.202, 2.947)
C10: at (-3.083, -0.813, 1.839)
H11: at (-2.356, 0.232, 0.099)
H12: at (-4.126, -0.732, 1.561)
C13: at (-0.493, -1.056, 2.598)
C14: at (2.513, 0.907, 0.087)
O15: at (-1.044, 1.280, -3.289)
C16: at (0.296, 0.190, 0.558)
H17: at (1.921, 0.111, 1.990)
N18: at (-2.831, -1.457, 2.983)
C19: at (1.608, 0.365, 0.989)
C20: at (-1.549, -1.570, 3.339)
H21: at (0.983, -0.587, -3.699)
C22: at (-2.103, -0.269, 1.022)
H23: at (2.402, 0.523, -3.692)
S24: at (0.372, 1.631, -3.094)

Bonds of each atom but hydrogen, with their lengths:
N3: C4 1.331, C14 1.334
C4: N3 1.331, N8 1.318, S24 1.818
C5: H2 1.086, H21 1.088, H23 1.087, S24 1.802
C6: C13 1.393, C16 1.479, C22 1.394
N8: C4 1.318, C16 1.343
C10: H12 1.082, N18 1.337, C22 1.387
C13: C6 1.393, H9 1.080, C20 1.389
C14: N3 1.334, H7 1.082, C19 1.388
O15: S24 1.472
C16: C6 1.479, N8 1.343, C19 1.392
N18: C10 1.337, C20 1.335
C19: C14 1.388, C16 1.392, H17 1.079
C20: H1 1.082, C13 1.389, N18 1.335
C22: C6 1.394, C10 1.387, H11 1.080
S24: C4 1.818, C5 1.802, O15 1.472

Double bond: O15=S24
Aromatic bonds: N3:C4, N3:C14, C4:N8, C6:C13, C6:C22, N8:C16, C10:N18, C10:C22, C13:C20, C14:C19, C16:C19, N18:C20

SMILES: C[S@@](=O)c1nccc(-c2ccncc2)n1

Atoms in the order of the SMILES: C5, S24, O15, C4, N3, C14, C19, C16, C6, C13, C20, N18, C10, C22, N8